Conformers (calculated, isolated molecules, atoms numbered as in the SMILES, hydrogens last, from a machine-learned potential, ±0.1 kcal/mol)

**C=C[C@H](N/C=C/CC(C)=O)c1ccc(C)cc1**

| conformer | shape | ΔE (kcal/mol) |
| --- | --- | --- |
| 1 | C1-C2-C3-N4 -12°; C2-C3-N4-C5 178°; C3-N4-C5-C6 -14°; C5-C6-C7-C8 -104°; C6-C7-C8-C9 -42° | 0.00 |
| 2 | C1-C2-C3-N4 -118°; C2-C3-N4-C5 175°; C3-N4-C5-C6 -145°; C5-C6-C7-C8 -120°; C6-C7-C8-C9 66° | 1.05 |
| 3 | C1-C2-C3-N4 12°; C2-C3-N4-C5 178°; C3-N4-C5-C6 -141°; C5-C6-C7-C8 -130°; C6-C7-C8-C9 169° | 1.37 |
| 4 | C1-C2-C3-N4 11°; C2-C3-N4-C5 178°; C3-N4-C5-C6 -140°; C5-C6-C7-C8 -129°; C6-C7-C8-C9 171° | 1.39 |
| 5 | C1-C2-C3-N4 11°; C2-C3-N4-C5 177°; C3-N4-C5-C6 -146°; C5-C6-C7-C8 -111°; C6-C7-C8-C9 -72° | 1.89 |

**C=C[C@H](N/C=C\CC(C)=O)c1ccc(C)cc1**

| conformer | shape | ΔE (kcal/mol) |
| --- | --- | --- |
| 1 | C1-C2-C3-N4 -4°; C2-C3-N4-C5 171°; C3-N4-C5-C6 159°; C5-C6-C7-C8 -69°; C6-C7-C8-C9 -83°; hydrogen bond N4-H···O10 2.09 Å | 0.00 |
| 2 | C1-C2-C3-N4 -120°; C2-C3-N4-C5 179°; C3-N4-C5-C6 -164°; C5-C6-C7-C8 72°; C6-C7-C8-C9 86°; hydrogen bond N4-H···O10 2.10 Å | 0.47 |
| 3 | C1-C2-C3-N4 -123°; C2-C3-N4-C5 61°; C3-N4-C5-C6 163°; C5-C6-C7-C8 -71°; C6-C7-C8-C9 -86°; hydrogen bond N4-H···O10 2.09 Å | 0.67 |
| 4 | C1-C2-C3-N4 -120°; C2-C3-N4-C5 -180°; C3-N4-C5-C6 -152°; C5-C6-C7-C8 -68°; C6-C7-C8-C9 -82°; hydrogen bond N4-H···O10 2.20 Å | 1.30 |
| 5 | C1-C2-C3-N4 -117°; C2-C3-N4-C5 -67°; C3-N4-C5-C6 162°; C5-C6-C7-C8 -70°; C6-C7-C8-C9 -84°; hydrogen bond N4-H···O10 2.09 Å | 1.39 |

**O=C(O)c1ccc(-c2cccs2)[nH]1**

| conformer | shape | ΔE (kcal/mol) |
| --- | --- | --- |
| 1 | O1-C2-O3-H14 0°; O1-C2-C4-C5 -180°; C6-C7-C8-C9 -179° | 0.00 |
| 2 | O1-C2-O3-H14 0°; O1-C2-C4-C5 0°; C6-C7-C8-C9 180° | 1.34 |
| 3 | O1-C2-O3-H14 -180°; O1-C2-C4-C5 -180°; C6-C7-C8-C9 179° | 4.35 |

**O=[N+]([O-])c1ccc([SiH2]Cc2ccc(Cl)cc2)cc1**

| conformer | shape | ΔE (kcal/mol) |
| --- | --- | --- |
| 1 | O1-N2-C4-C5 -1°; C6-C7-Si8-C9 101°; C7-Si8-C9-C10 56°; Si8-C9-C10-C11 -96° | 0.00 |
| 2 | O1-N2-C4-C5 180°; C6-C7-Si8-C9 100°; C7-Si8-C9-C10 52°; Si8-C9-C10-C11 -97° | 0.00 |
| 3 | O1-N2-C4-C5 179°; C6-C7-Si8-C9 -99°; C7-Si8-C9-C10 -54°; Si8-C9-C10-C11 -83° | 0.01 |
| 4 | O1-N2-C4-C5 -180°; C6-C7-Si8-C9 -89°; C7-Si8-C9-C10 -180°; Si8-C9-C10-C11 -89° | 1.46 |